Computed bonds broken and formed (gas phase, 298.15 K, bond dissociation enthalpies in kJ/mol, machine-learned potential, ±1.8 kJ/mol)

NC(Br)CCS + Br (hydrogen bromide) → SCCBr + NCBr
Broken: C-C in NC(Br)CCS 371, Br-H in Br (hydrogen bromide) 365
Formed: C-Br in SCCBr 294, C-H in NCBr 408
ΔH = 736 - 702 = 34 kJ/mol